## Interaction energies (computed, isolated molecules, molecules kept rigid in the shapes that they have in contact, zero with the same shapes far apart, machine-learned potential, ±0.4 kJ/mol)

### CC[C@@H](F)OC and acetic acid, CC(=O)O, O···H

| distance (Å) | interaction energy (kJ/mol) |
| --- | --- |
| 1.42 | -10.7 |
| 1.62 | -33.6 |
| 1.82 | -38.4 |
| 2.02 | -35.9 |
| 2.22 | -31.0 |
| 2.52 | -23.4 |
| 2.82 | -17.1 |
| 3.32 | -10.1 |
| 3.82 | -6.0 |
| 4.82 | -2.4 |
| 5.82 | -1.1 |
| 7.82 | -0.4 |

### methoxide, C[O-] and hydrazine, NN, O···H

| distance (Å) | interaction energy (kJ/mol) |
| --- | --- |
| 1.53 | -77.9 |
| 1.73 | -101.8 |
| 1.93 | -107.5 |
| 2.13 | -103.9 |
| 2.33 | -96.1 |
| 2.63 | -82.0 |
| 2.93 | -68.3 |
| 3.43 | -50.0 |
| 3.93 | -37.1 |
| 4.93 | -22.1 |
| 5.93 | -14.2 |
| 7.93 | -7.2 |

### O=C/C=N/O and acetonitrile, CC#N, H···N

| distance (Å) | interaction energy (kJ/mol) |
| --- | --- |
| 1.57 | -19.8 |
| 1.77 | -41.0 |
| 1.97 | -45.8 |
| 2.17 | -43.2 |
| 2.37 | -38.1 |
| 2.67 | -29.8 |
| 2.97 | -22.9 |
| 3.47 | -14.9 |
| 3.97 | -10.1 |
| 4.97 | -5.1 |
| 5.97 | -2.8 |
| 7.97 | -1.2 |

### FCCS and acetone, CC(C)=O, F···C

| distance (Å) | interaction energy (kJ/mol) |
| --- | --- |
| 2.52 | -11.0 |
| 2.72 | -20.0 |
| 2.92 | -22.1 |
| 3.12 | -21.0 |
| 3.32 | -18.6 |
| 3.62 | -14.7 |
| 3.92 | -11.4 |
| 4.42 | -7.4 |
| 4.92 | -4.9 |
| 5.92 | -2.4 |
| 6.92 | -1.4 |
| 8.92 | -0.6 |

### CC/C=N/N and methane, C, C···C

| distance (Å) | interaction energy (kJ/mol) |
| --- | --- |
| 3.03 | -1.9 |
| 3.23 | -5.7 |
| 3.43 | -6.5 |
| 3.63 | -6.1 |
| 3.83 | -5.2 |
| 4.13 | -3.8 |
| 4.43 | -2.7 |
| 4.93 | -1.4 |
| 5.43 | -0.8 |
| 6.43 | -0.3 |
| 7.43 | -0.1 |
| 9.43 | 0.0 |

### hydrosulfide, [SH-] and acetamide, CC(N)=O, S···H

| distance (Å) | interaction energy (kJ/mol) |
| --- | --- |
| 1.82 | -74.1 |
| 2.02 | -94.0 |
| 2.22 | -98.8 |
| 2.42 | -95.9 |
| 2.62 | -89.6 |
| 2.92 | -78.3 |
| 3.22 | -67.3 |
| 3.72 | -52.0 |
| 4.22 | -40.9 |
| 5.22 | -26.6 |
| 6.22 | -18.2 |
| 8.22 | -10.8 |